Calculated conformers (isolated molecules, atoms numbered as in the SMILES, hydrogens last, ±0.4 kJ/mol):

**C=C(/C=C/P(C)C)C(N)=O**

conformer	shape	ΔE (kJ/mol)
1	C1-C2-C3-C4 179°; C3-C4-P5-C6 130°; C1-C2-C8-N9 42°; C2-C8-N9-H21 175°	0.0
2	C1-C2-C3-C4 161°; C3-C4-P5-C6 127°; C1-C2-C8-N9 149°; C2-C8-N9-H21 -169°	2.4
3	C1-C2-C3-C4 -43°; C3-C4-P5-C6 136°; C1-C2-C8-N9 171°; C2-C8-N9-H21 -15°	3.7

**C=C(/C=C/P(C)C)C1CCC1**

conformer	shape	ΔE (kJ/mol)
1	C1-C2-C3-C4 177°; C3-C4-P5-C6 -131°; C1-C2-C8-C9 6°	0.0
2	C1-C2-C3-C4 -177°; C3-C4-P5-C6 19°; C1-C2-C8-C9 -7°	1.1
3	C1-C2-C3-C4 39°; C3-C4-P5-C6 -130°; C1-C2-C8-C9 -11°	10.9
4	C1-C2-C3-C4 -39°; C3-C4-P5-C6 -132°; C1-C2-C8-C9 -10°	11.5

**C=C(/C=C\P(C)C)C1CCC1**

conformer	shape	ΔE (kJ/mol)
1	C1-C2-C3-C4 -47°; C3-C4-P5-C6 108°; C1-C2-C8-C9 8°	0.0
2	C1-C2-C3-C4 -43°; C3-C4-P5-C6 -158°; C1-C2-C8-C9 11°	0.6
3	C1-C2-C3-C4 53°; C3-C4-P5-C6 -110°; C1-C2-C8-C9 -102°	4.4